# Isomers, calculated (gas phase, 298.15 K)

## C11H12O3 (±1 kJ/mol)

isomer,enthalpy above the lowest of these (kJ/mol)
Cc1ccc(/C=C\[C@H](O)C(=O)O)cc1,10
Cc1ccc(/C=C/[C@H](O)C(=O)O)cc1,0

## C8H16N2O (±2 kJ/mol)

isomer,enthalpy above the lowest of these (kJ/mol)
C1C[C@H]2CNCOCC[C@@H]2N1,135
CN(C)CC(=O)[C@H]1CCCN1,131
C1NC[C@H]2CCOCC[C@@H]2N1,127
NC[C@H]1C[C@]2(O)CCCN[C@H]12,127
C1CN[C@H]2COCNC[C@@H]2C1,112
CN(C)[C@H]1CCC(=O)[C@H](N)C1,83
CC(=O)NC/C=N/CC(C)C,34
C[C@H]1CCNC[C@@H](C(N)=O)C1,0

## C7H13FO2 (±1.9 kJ/mol)

isomer,enthalpy above the lowest of these (kJ/mol)
C=C(C)C[C@](O)(CF)OC,81
O=CC[C@H](CCO)CCF,56
CC(=O)CC[C@H](F)CCO,0

## C11H12O4S (±3 kJ/mol)

isomer,enthalpy above the lowest of these (kJ/mol)
C[S@](=O)/C(O)=C\C(=O)COc1ccccc1,185
C=C[C@H](OC(=O)Cc1cccs1)C(=O)OC,90
CC(=O)c1cccc(C(=O)CS(C)(=O)=O)c1,58
CC(=O)OCSC(=O)COc1ccccc1,53
CSCOC(=O)c1cccc(OC(C)=O)c1,0

## C6H10N2 (±1.5 kJ/mol)

isomer,enthalpy above the lowest of these (kJ/mol)
C#C[C@H]1CC[C@H]1NN,349
C#C[C@H]1N[C@@H]1N(C)C,335
N/N=C/C=C/C1CC1,251
C#CC/C(CN)=N\C,251
C=CC[C@H]1CCN=N1,183
CN(C)n1cccc1,171
N#C[C@H](CN)C1CC1,124
N#CC[C@H]1C[C@@H]1CN,122
C=CC[C@H](N)CC#N,87
C[C@H]1CCN(C#N)C1,73
CCCc1c[nH]cn1,6
CC(C)c1c[nH]cn1,0

## C4H9NO (±0.7 kJ/mol)

isomer,enthalpy above the lowest of these (kJ/mol)
C[C@H]1O[C@H]1CN,7
C[C@H]1O[C@@H]1CN,0